# Computed conformers (isolated molecules, atoms numbered as in the SMILES, hydrogens last, machine-learned potential, ±0.4 kJ/mol)

## C[Si](C)(C)CO[C@@H](F)OC(=O)c1c(Br)noc1C#N

conformer	shape	ΔE (kJ/mol)
1	C1-Si2-C5-O6 60°; Si2-C5-O6-C7 -167°; C5-O6-C7-F8 -56°; O6-C7-O9-C10 158°; C7-O9-C10-O11 0°	0.00
2	C1-Si2-C5-O6 61°; Si2-C5-O6-C7 -137°; C5-O6-C7-F8 -55°; O6-C7-O9-C10 84°; C7-O9-C10-O11 7°	7.51
3	C1-Si2-C5-O6 -176°; Si2-C5-O6-C7 177°; C5-O6-C7-F8 172°; O6-C7-O9-C10 162°; C7-O9-C10-O11 4°	7.95
4	C1-Si2-C5-O6 61°; Si2-C5-O6-C7 -164°; C5-O6-C7-F8 -55°; O6-C7-O9-C10 157°; C7-O9-C10-O11 1°	8.02
5	C1-Si2-C5-O6 60°; Si2-C5-O6-C7 173°; C5-O6-C7-F8 78°; O6-C7-O9-C10 80°; C7-O9-C10-O11 3°	10.89

## C[Si](C)(C)CO[C@@H]1CC[C@@H]2CC[C@@H](C(=O)O)C[C@H]2[C@H]1C(F)F

conformer	shape	ΔE (kJ/mol)
1	C1-Si2-C5-O6 -176°; Si2-C5-O6-C7 -170°; C5-O6-C7-C8 -67°; C12-C13-C14-O15 107°; C13-C14-O16-H45 178°; O6 on C7 axial; C11 on C10 equatorial; C17 on C18 equatorial; C20 on C19 axial; C9 on C10 equatorial; C14 on C13 equatorial; C19 on C18 equatorial	0.00
2	C1-Si2-C5-O6 -59°; Si2-C5-O6-C7 -172°; C5-O6-C7-C8 -155°; C12-C13-C14-O15 109°; C13-C14-O16-H45 178°; O6 on C7 axial; C11 on C10 equatorial; C17 on C18 equatorial; C20 on C19 axial; C9 on C10 equatorial; C14 on C13 equatorial; C19 on C18 equatorial	0.26
3	C1-Si2-C5-O6 58°; Si2-C5-O6-C7 -176°; C5-O6-C7-C8 -165°; C12-C13-C14-O15 -122°; C13-C14-O16-H45 179°; O6 on C7 axial; C11 on C10 equatorial; C17 on C18 equatorial; C20 on C19 axial; C9 on C10 equatorial; C14 on C13 equatorial; C19 on C18 equatorial	3.77
4	C1-Si2-C5-O6 65°; Si2-C5-O6-C7 -171°; C5-O6-C7-C8 -64°; C12-C13-C14-O15 -117°; C13-C14-O16-H45 180°; O6 on C7 axial; C11 on C10 equatorial; C17 on C18 equatorial; C20 on C19 axial; C9 on C10 equatorial; C14 on C13 equatorial; C19 on C18 equatorial	7.31
5	C1-Si2-C5-O6 179°; Si2-C5-O6-C7 -102°; C5-O6-C7-C8 -80°; C12-C13-C14-O15 21°; C13-C14-O16-H45 -178°; O6 on C7 axial; C11 on C10 equatorial; C17 on C18 equatorial; C20 on C19 axial; C9 on C10 equatorial; C14 on C13 equatorial; C19 on C18 equatorial	9.77

## C[Si](C)(C)CO[C@@H]1CC[C@@H]2CC[C@H](C(=O)O)C[C@@H]2[C@@H]1C(F)F

conformer	shape	ΔE (kJ/mol)
1	C1-Si2-C5-O6 177°; Si2-C5-O6-C7 171°; C5-O6-C7-C8 -78°; C12-C13-C14-O15 -32°; C13-C14-O16-H45 177°; O6 on C7 axial; C11 on C10 equatorial; C17 on C18 axial; C20 on C19 equatorial; C9 on C10 axial; C14 on C13 equatorial; C19 on C18 equatorial	0.00
2	C1-Si2-C5-O6 -64°; Si2-C5-O6-C7 177°; C5-O6-C7-C8 -79°; C12-C13-C14-O15 114°; C13-C14-O16-H45 179°; O6 on C7 axial; C11 on C10 equatorial; C17 on C18 axial; C20 on C19 equatorial; C9 on C10 axial; C14 on C13 equatorial; C19 on C18 equatorial	2.09
3	C1-Si2-C5-O6 82°; Si2-C5-O6-C7 -60°; C5-O6-C7-C8 -63°; C12-C13-C14-O15 -104°; C13-C14-O16-H45 -178°; O6 on C7 axial; C11 on C10 equatorial; C17 on C18 axial; C20 on C19 equatorial; C9 on C10 axial; C14 on C13 equatorial; C19 on C18 equatorial	12.82
4	C1-Si2-C5-O6 -61°; Si2-C5-O6-C7 -176°; C5-O6-C7-C8 -77°; C12-C13-C14-O15 111°; C13-C14-O16-H45 179°; O6 on C7 axial; C11 on C10 equatorial; C17 on C18 axial; C20 on C19 equatorial; C9 on C10 axial; C14 on C13 equatorial; C19 on C18 equatorial	17.88
5	C1-Si2-C5-O6 173°; Si2-C5-O6-C7 178°; C5-O6-C7-C8 -82°; C12-C13-C14-O15 75°; C13-C14-O16-H45 -4°; O6 on C7 axial; C11 on C10 equatorial; C17 on C18 axial; C20 on C19 equatorial; C9 on C10 axial; C14 on C13 equatorial; C19 on C18 equatorial	22.76